Molecules relaxed and distorted: calculated positions (Å); atoms in the order of the SMILES, hydrogens last

**CC(=O)/C=C\C=C\S(C)(=O)=O**

Relaxed:
Positions:
C1 2.591 -1.158 3.052
C2 1.529 -0.828 2.035
O3 0.424 -0.447 2.364
C4 1.930 -1.009 0.614
C5 1.275 -0.528 -0.459
C6 0.068 0.280 -0.441
C7 -0.546 0.625 -1.580
S8 -1.953 1.675 -1.559
C9 -3.285 0.579 -1.937
O10 -1.812 2.589 -2.654
O11 -2.145 2.156 -0.224
H12 3.474 -0.543 2.880
H13 2.896 -2.199 2.943
H14 2.208 -0.986 4.052
H15 2.846 -1.562 0.446
H16 1.688 -0.742 -1.439
H17 -0.332 0.612 0.506
H18 -0.205 0.331 -2.565
H19 -3.106 0.121 -2.906
H20 -3.366 -0.164 -1.150
H21 -4.178 1.200 -1.974

535 meV higher:
Positions:
C1 2.591 -1.158 3.052
C2 1.640 -0.866 2.002
O3 0.424 -0.447 2.364
C4 1.930 -1.009 0.614
C5 1.275 -0.528 -0.459
C6 0.068 0.280 -0.441
C7 -0.546 0.625 -1.580
S8 -1.953 1.675 -1.559
C9 -3.285 0.579 -1.937
O10 -1.812 2.589 -2.654
O11 -2.145 2.156 -0.224
H12 3.474 -0.543 2.880
H13 2.896 -2.199 2.943
H14 2.208 -0.986 4.052
H15 2.846 -1.562 0.446
H16 1.688 -0.742 -1.439
H17 -0.332 0.612 0.506
H18 -0.205 0.331 -2.565
H19 -3.106 0.121 -2.906
H20 -3.366 -0.164 -1.150
H21 -4.178 1.200 -1.974

**CCNC(=O)N[N+](=O)[O-]**

Relaxed:
Positions:
C1 -0.175 -0.849 -2.180
C2 -1.142 -0.666 -1.022
N3 -0.579 0.128 0.058
C4 0.267 -0.434 0.926
O5 0.603 -1.598 0.959
N6 0.805 0.400 1.953
N7 0.876 1.771 1.995
O8 0.122 2.417 1.283
O9 1.683 2.225 2.782
H10 0.116 0.113 -2.599
H11 0.718 -1.368 -1.840
H12 -0.639 -1.441 -2.967
H13 -1.425 -1.633 -0.612
H14 -2.049 -0.159 -1.347
H15 -0.732 1.120 0.123
H16 1.550 -0.022 2.486

160 meV higher:
Positions:
C1 -0.175 -0.849 -2.180
C2 -1.142 -0.666 -1.022
N3 -0.579 0.128 0.058
C4 0.267 -0.434 0.926
O5 0.603 -1.598 0.959
N6 0.805 0.400 1.953
N7 0.876 1.771 1.995
O8 0.122 2.417 1.283
O9 1.683 2.225 2.782
H10 0.116 0.113 -2.599
H11 0.807 -1.420 -1.806
H12 -0.639 -1.441 -2.967
H13 -1.425 -1.633 -0.612
H14 -2.049 -0.159 -1.347
H15 -0.732 1.120 0.123
H16 1.550 -0.022 2.486

**OCC/C=C/[C@H](O)Oc1ccccc1**

335 meV higher:
Positions:
O1 -1.693 2.354 3.113
C2 -1.928 1.092 3.678
C3 -2.569 0.114 2.670
C4 -1.657 -0.118 1.482
C5 -1.817 0.371 0.275
C6 -0.913 0.164 -0.882
O7 -1.651 -0.438 -1.952
O8 0.198 -0.621 -0.471
C9 1.312 -0.617 -1.263
C10 2.443 -1.081 -0.622
C11 3.640 -1.100 -1.356
C12 3.672 -0.658 -2.714
C13 2.501 -0.193 -3.294
C14 1.324 -0.155 -2.615
H15 -1.178 2.260 2.336
H16 -2.597 1.170 4.513
H17 -0.991 0.609 4.064
H18 -3.507 0.572 2.336
H19 -2.815 -0.812 3.160
H20 -0.759 -0.681 1.692
H21 -2.692 0.979 0.065
H22 -0.540 1.100 -1.321
H23 -2.061 -1.188 -1.607
H24 2.417 -1.405 0.370
H25 4.570 -1.452 -0.912
H26 4.587 -0.655 -3.260
H27 2.536 0.134 -4.292
H28 0.400 0.140 -3.093

Relaxed:
Positions:
O1 -1.712 2.348 3.134
C2 -1.941 1.059 3.668
C3 -2.577 0.120 2.647
C4 -1.650 -0.119 1.497
C5 -1.839 0.382 0.276
C6 -0.930 0.171 -0.897
O7 -1.625 -0.421 -1.966
O8 0.165 -0.605 -0.480
C9 1.289 -0.593 -1.268
C10 2.450 -1.065 -0.661
C11 3.639 -1.091 -1.371
C12 3.681 -0.644 -2.690
C13 2.518 -0.181 -3.287
C14 1.311 -0.156 -2.589
H15 -1.205 2.241 2.325
H16 -2.611 1.199 4.514
H17 -1.009 0.623 4.044
H18 -3.511 0.560 2.298
H19 -2.809 -0.826 3.143
H20 -0.752 -0.695 1.690
H21 -2.725 0.966 0.053
H22 -0.570 1.123 -1.290
H23 -2.070 -1.202 -1.623
H24 2.401 -1.400 0.366
H25 4.537 -1.456 -0.893
H26 4.608 -0.662 -3.244
H27 2.534 0.158 -4.314
H28 0.407 0.166 -3.080

**C=C(C)[C@H]1C(=O)NC(=O)[C@@H]1COC**

5200 meV higher:
Positions:
C1 1.289 0.960 -2.288
C2 1.519 0.298 -1.106
C3 3.066 0.335 -0.740
C4 0.443 -0.483 -0.612
C5 0.889 -1.894 -0.136
O6 1.326 -2.674 -0.862
N7 0.316 -2.180 1.131
C8 -0.059 -0.990 1.705
O9 -0.590 -0.971 2.931
C10 0.033 0.159 0.885
C11 -1.222 1.007 0.768
O12 -2.289 0.208 0.242
C13 -3.559 0.725 0.068
H14 0.261 1.018 -2.849
H15 2.128 1.524 -2.718
H16 3.025 0.452 0.537
H17 3.359 -0.805 -0.576
H18 3.692 0.867 -1.110
H19 -0.488 -0.615 -1.196
H20 0.530 -2.996 1.711
H21 0.878 0.921 1.038
H22 -1.597 1.093 1.835
H23 -1.034 1.785 0.043
H24 -3.600 1.745 -0.350
H25 -4.396 0.016 -0.305
H26 -3.842 0.892 1.283

Relaxed:
Positions:
C1 1.306 0.973 -2.298
C2 1.566 0.270 -1.194
C3 2.934 0.192 -0.586
C4 0.463 -0.471 -0.489
C5 0.831 -1.904 -0.125
O6 1.363 -2.727 -0.823
N7 0.422 -2.120 1.182
C8 -0.106 -1.008 1.810
O9 -0.552 -0.985 2.928
C10 0.018 0.158 0.842
C11 -1.274 0.939 0.768
O12 -2.259 0.091 0.225
C13 -3.533 0.696 0.234
H14 0.314 0.992 -2.730
H15 2.081 1.538 -2.796
H16 2.920 0.473 0.469
H17 3.314 -0.828 -0.647
H18 3.628 0.850 -1.103
H19 -0.406 -0.549 -1.146
H20 0.492 -3.019 1.631
H21 0.794 0.816 1.239
H22 -1.559 1.261 1.775
H23 -1.144 1.827 0.139
H24 -3.530 1.625 -0.344
H25 -4.226 -0.005 -0.219
H26 -3.855 0.915 1.255